Calculated interaction energies (isolated molecules, molecules kept rigid in the shapes that they have in contact, zero with the same shapes far apart, ±0.1 kcal/mol):

C=CC/N=N/C and CSC (dimethyl sulfide), C···S:

distance (Å): interaction energy (kcal/mol)
- 3.54: -3.0
- 3.74: -4.1
- 3.94: -4.4
- 4.14: -4.2
- 4.34: -3.9
- 4.64: -3.1
- 4.94: -2.5
- 5.44: -1.6
- 5.94: -1.0
- 6.94: -0.4
- 7.94: -0.2
- 9.94: 0.0

FC(Cl)Cl and Fc1ccccc1 (fluorobenzene), Cl···C:

- 3.26: -2.0
- 3.46: -4.0
- 3.66: -4.5
- 3.86: -4.2
- 4.06: -3.7
- 4.36: -2.8
- 4.66: -2.1
- 5.16: -1.3
- 5.66: -0.8
- 6.66: -0.3
- 7.66: -0.2
- 9.66: -0.1